# Calculated vibrations of O=C(O)[P@@H]CCCO, C4H9O3P (gas phase, harmonic)

Vibrational wavenumbers, cm⁻¹: 23, 59, 75, 142, 222, 252, 274, 314, 379, 439, 505, 542, 652, 660, 680, 712, 845, 866, 894, 956, 1060, 1067, 1113, 1139, 1168, 1238, 1271, 1306, 1329, 1343, 1391, 1443, 1462, 1491, 1532, 1762, 2448, 3012, 3040, 3056, 3060, 3098, 3111, 3736, 3861
Zero-point energy: 353 kJ/mol
Entropy at 298.15 K (vibrations below 60 cm^-1 counted as 60): 408.9 J/(mol K)
Rotational constants (GHz): 2.744, 0.960, 0.940